**Electron affinities of radicals, calculated (isolated molecules, 298.15 K, ±0.5 kcal/mol)**

radical,anion,electron affinity (kcal/mol)
COC(=O)[CH]C(=O)OCN,COC(=O)[CH-]C(=O)OCN,62.9
N#C[CH]CC(Cl)C(=O)O,N#C[CH-]CC(Cl)C(=O)O,48.5
N#CCC[C](Cl)C(=O)O,N#CCC[C-](Cl)C(=O)O,55.8
N#CCCC(Cl)C([O])=O,N#CCCC(Cl)C(=O)[O-],98.4
CSC1C[CH]C(=O)C(Cl)C1,CSC1C[CH-]C(=O)C(Cl)C1,50.0
CSC1CCC(=O)[C](Cl)C1,CSC1CCC(=O)[C-](Cl)C1,47.5
CN(C)CCC[CH]C(=O)O,CN(C)CCC[CH-]C(=O)O,39.9
CN(C)CCCCC([O])=O,CN(C)CCCCC(=O)[O-],79.7
CP(C)C(=O)C[CH]C(=O)S(C)(=O)=O,CP(C)C(=O)C[CH-]C(=O)S(C)(=O)=O,74.7
[CH2]S(=O)(=O)C(=O)CCC(=O)P(C)C,[CH2-]S(=O)(=O)C(=O)CCC(=O)P(C)C,66.7
COCOc1c(Cl)nnc(F)c1[O],COCOc1c(Cl)nnc(F)c1[O-],84.6
CN=C([CH]C(C)=O)CC(F)F,CN=C([CH-]C(C)=O)CC(F)F,63.3
[CH2]C(=O)CC(CC(F)F)=NC,[CH2-]C(=O)CC(CC(F)F)=NC,54.9